# Enthalpies of homolysis (calculated, gas phase, 298.15 K, ±0.5 kcal/mol)

## CN(C[N+](=O)[O-])[N+](=O)[O-]

bond  radicals formed                                          enthalpy of homolysis (kcal/mol)
C-N   methyl radical ([CH3]) + O=[N+]([O-])C[N][N+](=O)[O-]    92.7
C-N   C[N][N+](=O)[O-] + [CH2][N+](=O)[O-]                     84.4
C-H   [CH2]N(C[N+](=O)[O-])[N+](=O)[O-] + hydrogen atom ([H])  97.0
C-H   CN([CH][N+](=O)[O-])[N+](=O)[O-] + hydrogen atom ([H])   95.7
C-N   [CH2]N(C)[N+](=O)[O-] + O=[N+][O-]                       52.8
N-N   C[N]C[N+](=O)[O-] + O=[N+][O-]                           48.6

## CN(C[SiH3])[N+](=O)[O-]

bond  radicals formed                                    enthalpy of homolysis (kcal/mol)
C-N   methyl radical ([CH3]) + O=[N+]([O-])[N]C[SiH3]    80.5
C-N   C[N][N+](=O)[O-] + [CH2][SiH3]                     78.9
C-Si  [CH2]N(C)[N+](=O)[O-] + [SiH3]                     75.2
C-H   [CH2]N(C[SiH3])[N+](=O)[O-] + hydrogen atom ([H])  92.6
C-H   CN([CH][SiH3])[N+](=O)[O-] + hydrogen atom ([H])   85.0
Si-H  CN(C[SiH2])[N+](=O)[O-] + hydrogen atom ([H])      92.4
N-N   C[N]C[SiH3] + O=[N+][O-]                           43.6

## COCN(C)[N+](=O)[O-]

bond  radicals formed                                 enthalpy of homolysis (kcal/mol)
C-O   methyl radical ([CH3]) + CN(C[O])[N+](=O)[O-]   84.9
C-O   methoxy radical (C[O]) + [CH2]N(C)[N+](=O)[O-]  81.5
C-N   [CH2]OC + C[N][N+](=O)[O-]                      85.2
C-N   COC[N][N+](=O)[O-] + methyl radical ([CH3])     87.1
C-H   [CH2]OCN(C)[N+](=O)[O-] + hydrogen atom ([H])   97.1
C-H   CO[CH]N(C)[N+](=O)[O-] + hydrogen atom ([H])    95.0
C-H   [CH2]N(COC)[N+](=O)[O-] + hydrogen atom ([H])   94.9
N-N   C[N]COC + O=[N+][O-]                            48.0